Electron affinities of radicals (computed, isolated molecules, 298.15 K, ±2 kJ/mol)

radical                  anion                     electron affinity (kJ/mol)
[C]#CCC=C=CC(F)F         [C-]#CCC=C=CC(F)F         315.0
CC(C)N1CC[C](C(N)=O)C1   CC(C)N1CC[C-](C(N)=O)C1   132.7
CC(C)N1CCC(C([NH])=O)C1  CC(C)N1CCC(C([NH-])=O)C1  282.3